Vibrations, calculated (isolated molecules, harmonic):

CC(=O)[C@H]1C[C@@H](Br)C(=O)O1, C6H7BrO3

Frequencies (harmonic, cm-1): 60, 70, 84, 154, 160, 204, 279, 334, 433, 458, 487, 561, 591, 700, 739, 765, 779, 878, 952, 963, 1009, 1033, 1062, 1102, 1160, 1191, 1218, 1238, 1273, 1322, 1354, 1366, 1401, 1465, 1480, 1489, 1780, 1860, 3052, 3069, 3091, 3124, 3156, 3172, 3175
Zero-point energy: 331 kJ/mol
Entropy at 298.15 K (vibrations below 60 cm^-1 counted as 60): 419.1 J/(mol K)
Rotational constants (GHz): 1.199, 0.891, 0.676

CC(=O)C(=O)CC(=O)C(N)=O, C6H7NO4

Frequencies (harmonic, cm-1): 52, 59, 90, 96, 121, 138, 211, 263, 334, 344, 358, 391, 424, 491, 528, 573, 594, 625, 655, 691, 767, 782, 917, 980, 1034, 1098, 1115, 1152, 1229, 1292, 1325, 1403, 1418, 1429, 1465, 1472, 1606, 1759, 1766, 1767, 1793, 3055, 3065, 3123, 3130, 3175, 3594, 3737
Zero-point energy: 344 kJ/mol
Entropy at 298.15 K (vibrations below 60 cm^-1 counted as 60): 446.0 J/(mol K)
Rotational constants (GHz): 1.755, 0.886, 0.799

C#CCNC(=O)N[N+](=O)[O-], C4H5N3O3

Frequencies (harmonic, cm-1): 20, 61, 84, 95, 152, 216, 279, 306, 378, 442, 519, 527, 582, 652, 688, 728, 748, 781, 803, 962, 1006, 1016, 1069, 1155, 1227, 1268, 1366, 1397, 1399, 1513, 1563, 1661, 1791, 2191, 3059, 3097, 3462, 3616, 3619
Zero-point energy: 272 kJ/mol
Entropy at 298.15 K (vibrations below 60 cm^-1 counted as 60): 420.2 J/(mol K)
Rotational constants (GHz): 2.476, 0.752, 0.581

Cc1cccc(Oc2ncco2)c1B(O)O, C10H10BNO4

Frequencies (harmonic, cm-1): 6, 40, 55, 65, 106, 178, 207, 220, 249, 269, 308, 335, 348, 398, 460, 515, 534, 547, 575, 591, 613, 654, 675, 692, 714, 739, 752, 763, 798, 819, 870, 909, 920, 954, 992, 998, 1025, 1047, 1061, 1064, 1093, 1098, 1136, 1144, 1180, 1185, 1242, 1272, 1294, 1300, 1376, 1411, 1424, 1426, 1479, 1492, 1499, 1507, 1584, 1609, 1645, 1657, 3055, 3131, 3136, 3181, 3200, 3217, 3279, 3316, 3841, 3846
Zero-point energy: 516 kJ/mol
Entropy at 298.15 K (vibrations below 60 cm^-1 counted as 60): 493.4 J/(mol K)
Rotational constants (GHz): 0.881, 0.400, 0.310